Bonds broken and formed, calculated (gas phase, 298.15 K, bond dissociation enthalpies in kcal/mol, machine-learned potential, ±0.6 kcal/mol)

CS(=O)(=O)C1CC(c2ccccc2)CCC1=O + hydrogen peroxide, OO → O=C1CCC(c2ccccc2)CC1O + CS(=O)(=O)O
Broken: C-S in CS(=O)(=O)C1CC(c2ccccc2)CCC1=O 63.0, O-O in hydrogen peroxide, OO 50.1
Formed: C-O in O=C1CCC(c2ccccc2)CC1O 89.7, S-O in CS(=O)(=O)O 90.4
ΔH = 113.1 - 180.1 = -67.0 kcal/mol

CS(=O)(=O)C1CCC(=O)C(CN)C1 + water, O → CS(=O)(=O)C1CCC(=O)C(CO)C1 + ammonia, N
Broken: C-N in CS(=O)(=O)C1CCC(=O)C(CN)C1 88.3, O-H in water, O 118.6
Formed: C-O in CS(=O)(=O)C1CCC(=O)C(CO)C1 97.4, N-H in ammonia, N 107.2
ΔH = 206.9 - 204.6 = 2.3 kcal/mol